Enthalpies of homolysis (calculated, gas phase, 298.15 K, from a machine-learned potential, ±0.02 eV)

N#CCC(=O)CC(O)C(N)=O

bond	radicals formed	enthalpy of homolysis (eV)
C-C	[CH2]C(=O)CC#N + NC(=O)[CH]O	3.164
C-C	[CH2]C#N + NC(=O)C(O)C[C]=O	3.324
C-H	N#CCC(=O)C[C](O)C(N)=O + hydrogen atom ([H])	3.747
C-C	N#CCC(=O)C[CH]O + N[C]=O	3.766
C-C	N#CC[C]=O + [CH2]C(O)C(N)=O	3.911
C-H	N#C[CH]C(=O)CC(O)C(N)=O + hydrogen atom ([H])	3.918
C-H	N#CCC(=O)[CH]C(O)C(N)=O + hydrogen atom ([H])	4.017
C-O	N#CCC(=O)C[CH]C(N)=O + hydroxyl radical ([OH])	4.030
C-N	N#CCC(=O)CC(O)[C]=O + amino radical ([NH2])	4.510
O-H	N#CCC(=O)CC([O])C(N)=O + hydrogen atom ([H])	4.632
C-C	[C]#N + [CH2]C(=O)CC(O)C(N)=O	4.880
N-H	N#CCC(=O)CC(O)C([NH])=O + hydrogen atom ([H])	5.004

N#CC1C=CC=CC=C1

bond	radicals formed	enthalpy of homolysis (eV)
C-H	N#C[C]1C=CC=CC=C1 + hydrogen atom ([H])	3.043
C-C	[C]#N + [CH]1C=CC=CC=C1	4.041
C-H	N#CC1C=[C]C=CC=C1 + hydrogen atom ([H])	4.683
C-H	N#CC1C=C[C]=CC=C1 + hydrogen atom ([H])	4.706
C-H	N#CC1[C]=CC=CC=C1 + hydrogen atom ([H])	4.853